## Calculated proton affinities (gas phase, 298.15 K, ±0.5 kcal/mol)

### COc1cncc(F)c1

ion formed         atom  proton affinity (kcal/mol)
COc1c[nH+]cc(F)c1  N     219.8
C[OH+]c1cncc(F)c1  O     176.4

### C#CC(CC1CC1)C(=O)NCC(=O)OC

ion formed                      atom  proton affinity (kcal/mol)
C#CC(CC1CC1)C(=[OH+])NCC(=O)OC  O     217.0

### CC(NO)c1cnc[nH]1

ion formed             atom  proton affinity (kcal/mol)
CC(NO)c1c[nH+]c[nH]1   N     232.7
CC([NH2+]O)c1cnc[nH]1  N     209.5
CC(N[OH2+])c1cnc[nH]1  O     186.4

### OCC1CCC1

ion formed     atom  proton affinity (kcal/mol)
[OH2+]CC1CCC1  O     189.4